Vibrations of O=C1C=CC(=O)C(CCl)=C1, C7H5ClO2 (computed, gas phase, harmonic):

Vibrational wavenumbers, cm⁻¹: 61, 92, 153, 161, 263, 271, 381, 425, 451, 499, 566, 574, 700, 770, 798, 814, 831, 908, 914, 965, 1015, 1088, 1139, 1203, 1235, 1282, 1326, 1376, 1415, 1471, 1645, 1677, 1711, 1718, 3094, 3145, 3196, 3208, 3213
Zero-point energy: 273.7 kJ/mol
Entropy at 298.15 K (vibrations below 60 cm^-1 counted as 60): 394.1 J/(mol K)
Rotational constants (GHz): 1.654, 0.859, 0.568